Deprotonation enthalpies, computed (gas phase, 298.15 K, ±2 kJ/mol)

**COC(=O)C(O)C(C)C**

| ion formed | atom | deprotonation enthalpy (kJ/mol) |
| --- | --- | --- |
| COC(=O)C([O-])C(C)C | O | 1543.0 |
| COC(=O)[C-](O)C(C)C | C | 1554.1 |

**COC(=O)C(O)Cc1ccccc1**

| ion formed | atom | deprotonation enthalpy (kJ/mol) |
| --- | --- | --- |
| COC(=O)C([O-])Cc1ccccc1 | O | 1528.3 |
| COC(=O)[C-](O)Cc1ccccc1 | C | 1538.9 |